## Conformers (computed, isolated molecules, atoms numbered as in the SMILES, hydrogens last, ±0.4 kJ/mol)

### CN(C)[C@H](N)C(=O)NCS(C)(=O)=O

| conformer | shape | relative energy (kJ/mol) |
| --- | --- | --- |
| 1 | C1-N2-C4-N5 -71°; N2-C4-N5-H21 -139°; N2-C4-C6-O7 149°; C4-C6-N8-C9 -178°; C6-N8-C9-S10 98°; hydrogen bond N5-H···O7 2.15 Å | 0.0 |
| 2 | C1-N2-C4-N5 -173°; N2-C4-N5-H21 -70°; N2-C4-C6-O7 -151°; C4-C6-N8-C9 166°; C6-N8-C9-S10 -89° | 7.5 |
| 3 | C1-N2-C4-N5 75°; N2-C4-N5-H21 61°; N2-C4-C6-O7 -34°; C4-C6-N8-C9 -179°; C6-N8-C9-S10 97° | 8.5 |
| 4 | C1-N2-C4-N5 76°; N2-C4-N5-H21 63°; N2-C4-C6-O7 -39°; C4-C6-N8-C9 176°; C6-N8-C9-S10 -97° | 10.4 |
| 5 | C1-N2-C4-N5 52°; N2-C4-N5-H21 103°; N2-C4-C6-O7 150°; C4-C6-N8-C9 -167°; C6-N8-C9-S10 105°; hydrogen bond N5-H···O7 2.16 Å | 12.1 |

### N#CCC/C(O)=C/CO

| conformer | shape | relative energy (kJ/mol) |
| --- | --- | --- |
| 1 | C2-C3-C4-C5 -61°; C3-C4-C5-O6 -60°; C4-C5-O6-H14 166°; C5-C7-C8-O9 38°; C7-C8-O9-H18 63°; hydrogen bond O6-H···O9 1.88 Å | 0.0 |
| 2 | C2-C3-C4-C5 -64°; C3-C4-C5-O6 -60°; C4-C5-O6-H14 -171°; C5-C7-C8-O9 -36°; C7-C8-O9-H18 -66°; hydrogen bond O6-H···O9 1.88 Å | 3.3 |
| 3 | C2-C3-C4-C5 -66°; C3-C4-C5-O6 -61°; C4-C5-O6-H14 -178°; C5-C7-C8-O9 -14°; C7-C8-O9-H18 167°; hydrogen bond O6-H···O9 1.81 Å | 5.0 |
| 4 | C2-C3-C4-C5 179°; C3-C4-C5-O6 -61°; C4-C5-O6-H14 173°; C5-C7-C8-O9 22°; C7-C8-O9-H18 -168°; hydrogen bond O6-H···O9 1.82 Å | 5.8 |

### N#CCC/C(O)=C\CO

| conformer | shape | relative energy (kJ/mol) |
| --- | --- | --- |
| 1 | C2-C3-C4-C5 -64°; C3-C4-C5-O6 -75°; C4-C5-O6-H14 174°; C5-C7-C8-O9 -114°; C7-C8-O9-H18 68°; hydrogen bond O9-H···N1 2.20 Å | 0.0 |
| 2 | C2-C3-C4-C5 -59°; C3-C4-C5-O6 -65°; C4-C5-O6-H14 176°; C5-C7-C8-O9 -45°; C7-C8-O9-H18 -50° | 6.8 |
| 3 | C2-C3-C4-C5 -67°; C3-C4-C5-O6 -73°; C4-C5-O6-H14 175°; C5-C7-C8-O9 117°; C7-C8-O9-H18 -52° | 10.4 |
| 4 | C2-C3-C4-C5 -67°; C3-C4-C5-O6 -77°; C4-C5-O6-H14 176°; C5-C7-C8-O9 119°; C7-C8-O9-H18 167° | 12.6 |
| 5 | C2-C3-C4-C5 179°; C3-C4-C5-O6 -68°; C4-C5-O6-H14 177°; C5-C7-C8-O9 117°; C7-C8-O9-H18 -53° | 12.6 |

### CO[C@H](SCO)C(=O)c1nnns1

| conformer | shape | relative energy (kJ/mol) |
| --- | --- | --- |
| 1 | C1-O2-C3-S4 -73°; O2-C3-S4-C5 -47°; C3-S4-C5-O6 -83°; S4-C5-O6-H20 80°; O2-C3-C7-O8 30°; hydrogen bond O6-H···O8 2.08 Å | 0.0 |
| 2 | C1-O2-C3-S4 -167°; O2-C3-S4-C5 103°; C3-S4-C5-O6 48°; S4-C5-O6-H20 41°; O2-C3-C7-O8 12°; hydrogen bond O6-H···N10 2.18 Å | 8.2 |
| 3 | C1-O2-C3-S4 -172°; O2-C3-S4-C5 66°; C3-S4-C5-O6 -77°; S4-C5-O6-H20 50°; O2-C3-C7-O8 22°; hydrogen bond O6-H···O2 2.11 Å | 12.2 |
| 4 | C1-O2-C3-S4 -80°; O2-C3-S4-C5 -22°; C3-S4-C5-O6 90°; S4-C5-O6-H20 64°; O2-C3-C7-O8 -135° | 17.9 |

### COC(=O)c1ncccc1CC(C)=O

| conformer | shape | relative energy (kJ/mol) |
| --- | --- | --- |
| 1 | C1-O2-C3-O4 -1°; O2-C3-C5-N6 9°; C9-C10-C11-C12 -114°; C10-C11-C12-C13 -161° | 0.0 |
| 2 | C1-O2-C3-O4 -2°; O2-C3-C5-N6 -37°; C9-C10-C11-C12 -68°; C10-C11-C12-C13 -90° | 4.7 |
| 3 | C1-O2-C3-O4 2°; O2-C3-C5-N6 36°; C9-C10-C11-C12 -86°; C10-C11-C12-C13 -74° | 7.5 |

### Nc1ccc(N)c(CO)c1

| conformer | shape | relative energy (kJ/mol) |
| --- | --- | --- |
| 1 | H11-N1-C2-C3 29°; C4-C5-N6-H15 17°; C5-C7-C8-O9 61°; C7-C8-O9-H19 55°; hydrogen bond N6-H···O9 2.21 Å | 0.0 |
| 2 | H11-N1-C2-C3 155°; C4-C5-N6-H15 -17°; C5-C7-C8-O9 -60°; C7-C8-O9-H19 -55°; hydrogen bond N6-H···O9 2.20 Å | 0.5 |
| 3 | H11-N1-C2-C3 154°; C4-C5-N6-H15 -16°; C5-C7-C8-O9 -62°; C7-C8-O9-H19 176°; hydrogen bond N6-H···O9 2.19 Å | 6.0 |
| 4 | H11-N1-C2-C3 154°; C4-C5-N6-H15 -44°; C5-C7-C8-O9 56°; C7-C8-O9-H19 47°; hydrogen bond N6-H···O9 2.24 Å | 7.3 |
| 5 | H11-N1-C2-C3 -31°; C4-C5-N6-H15 -140°; C5-C7-C8-O9 178°; C7-C8-O9-H19 -178° | 14.8 |